**Conformers of C=C[C@H](O/C=C\c1cccs1)C(=O)OC (calculated, gas phase, atoms numbered as in the SMILES, hydrogens last, ±0.4 kJ/mol)**

conformer: shape | ΔE (kJ/mol)
1: C1-C2-C3-O4 -3°; C2-C3-O4-C5 162°; C3-O4-C5-C6 152°; C5-C6-C7-C8 -4°; C2-C3-C12-O13 -71° | 0.0
2: C1-C2-C3-O4 -2°; C2-C3-O4-C5 164°; C3-O4-C5-C6 175°; C5-C6-C7-C8 -8°; C2-C3-C12-O13 119° | 1.0
3: C1-C2-C3-O4 -131°; C2-C3-O4-C5 175°; C3-O4-C5-C6 163°; C5-C6-C7-C8 3°; C2-C3-C12-O13 -102° | 2.8
4: C1-C2-C3-O4 -130°; C2-C3-O4-C5 176°; C3-O4-C5-C6 -177°; C5-C6-C7-C8 2°; C2-C3-C12-O13 95° | 3.9
5: C1-C2-C3-O4 -9°; C2-C3-O4-C5 -66°; C3-O4-C5-C6 171°; C5-C6-C7-C8 -1°; C2-C3-C12-O13 123° | 4.1